## Electron affinities of radicals, calculated (gas phase, 298.15 K, ±0.5 kcal/mol)

| radical | anion | electron affinity (kcal/mol) |
| --- | --- | --- |
| CN(C)[CH]C(=O)C=CO | CN(C)[CH-]C(=O)C=CO | 35.6 |
| COC(=O)C(O)=CC(=O)C[CH]C#N | COC(=O)C(O)=CC(=O)C[CH-]C#N | 49.3 |
| [CH2]C(=O)CC(=O)C=C(O)CC | [CH2-]C(=O)CC(=O)C=C(O)CC | 52.8 |
| COC(=O)C(O)=CC(=O)[CH]S | COC(=O)C(O)=CC(=O)[CH-]S | 54.1 |
| [CH2]C(=O)C=C(O)C(=O)OC | [CH2-]C(=O)C=C(O)C(=O)OC | 60.9 |
| COC(=O)C(O)=CC(=O)[CH]P(C)C | COC(=O)C(O)=CC(=O)[CH-]P(C)C | 61.5 |
| COC(=O)C(O)=CC(=O)[CH]c1ccccc1 | COC(=O)C(O)=CC(=O)[CH-]c1ccccc1 | 61.9 |
| CN(C)C([O])=CC(=O)Cc1ccc(Cl)cc1 | CN(C)C([O-])=CC(=O)Cc1ccc(Cl)cc1 | 64.4 |
| COC(=O)C(O)=CC(=O)C[S] | COC(=O)C(O)=CC(=O)C[S-] | 65.1 |
| CN(C)CC(=O)C=C[O] | CN(C)CC(=O)C=C[O-] | 66.7 |
| CCC(O)=CC(=O)[CH]C(C)=O | CCC(O)=CC(=O)[CH-]C(C)=O | 70.1 |
| COC(=O)C(O)=CC(=O)[CH]CC#N | COC(=O)C(O)=CC(=O)[CH-]CC#N | 70.2 |
| COC(=O)CC(=O)C=C(O)[CH]C(C)=O | COC(=O)CC(=O)C=C(O)[CH-]C(C)=O | 70.5 |
| CCC([O])=CC(=O)CC(C)=O | CCC([O-])=CC(=O)CC(C)=O | 72.4 |
| COC(=O)C([O])=CC(C)=O | COC(=O)C([O-])=CC(C)=O | 73.0 |
| CCCC(=O)C=C([O])F | CCCC(=O)C=C([O-])F | 75.0 |
| COC(=O)CC(=O)C=C([O])CC(C)=O | COC(=O)CC(=O)C=C([O-])CC(C)=O | 76.3 |
| COC(=O)C([O])=CC(=O)Cc1ccccc1 | COC(=O)C([O-])=CC(=O)Cc1ccccc1 | 77.1 |
| COC(=O)C([O])=CC(=O)CP(C)C | COC(=O)C([O-])=CC(=O)CP(C)C | 79.5 |
| COC(=O)C([O])=CC(=O)CS | COC(=O)C([O-])=CC(=O)CS | 80.0 |
| CCC([O])=CC(=O)C[N+](=O)[O-] | CCC([O-])=CC(=O)C[N+](=O)[O-] | 80.2 |
| CN(C)CC(=O)C=C([O])Br | CN(C)CC(=O)C=C([O-])Br | 83.0 |
| COC(=O)C([O])=CC(=O)CCC#N | COC(=O)C([O-])=CC(=O)CCC#N | 84.8 |